# Calculated heats of reaction (isolated molecules, 298.15 K, machine-learned potential, ±3 kJ/mol)

{"reaction": "COC(=O)COO + O ⇌ CO + O=C(O)COO", "type": "hydrolysis of the C(=O)-O bond", "delta_h_kj_per_mol": 22}
{"reaction": "COC(=O)COO ⇌ COC(=O)C=O + O", "type": "loss of water from the hydroperoxide", "delta_h_kj_per_mol": -212}
{"reaction": "COC(=O)COO + ClCl ⇌ O=C(COO)OCCl + Cl", "type": "chlorination of a saturated carbon", "delta_h_kj_per_mol": -108}
{"reaction": "COC(=O)COO + C ⇌ COC(C)=O + COO", "type": "exchange of groups with methane", "delta_h_kj_per_mol": 17}
{"reaction": "NCc1nc(C=O)co1 + C ⇌ CN + Cc1nc(C=O)co1", "type": "exchange of groups with methane", "delta_h_kj_per_mol": 14}
{"reaction": "NCc1nc(C=O)co1 + O[N+](=O)[O-] ⇌ NCc1nc(C=O)c([N+](=O)[O-])o1 + O", "type": "nitration of the aromatic ring with nitric acid", "delta_h_kj_per_mol": -77}
{"reaction": "NCc1nc(C=O)co1 + C#N ⇌ N#CC(O)c1coc(CN)n1", "type": "addition of hydrogen cyanide to the carbonyl group", "delta_h_kj_per_mol": -44}
{"reaction": "NCc1nc(C=O)co1 + CN ⇌ CN=Cc1coc(CN)n1 + O", "type": "imine formation with methylamine", "delta_h_kj_per_mol": -25}
{"reaction": "CCCC(=N)c1ccc(C)cc1 + ClCl ⇌ CCCC(=N)c1ccc(C)c(Cl)c1 + Cl", "type": "chlorination of the aromatic ring", "delta_h_kj_per_mol": -126}
{"reaction": "CCCC(=N)c1ccc(C)cc1 + ClCl ⇌ Cc1ccc(C(=N)CC(C)Cl)cc1 + Cl", "type": "chlorination of a saturated carbon", "delta_h_kj_per_mol": -130}
{"reaction": "CCCC(=N)c1ccc(C)cc1 + O[N+](=O)[O-] ⇌ CCCC(=N)c1ccc(C)c([N+](=O)[O-])c1 + O", "type": "nitration of the aromatic ring with nitric acid", "delta_h_kj_per_mol": -121}
{"reaction": "CCCC(=N)c1ccc(C)cc1 + C ⇌ CC(=N)c1ccc(C)cc1 + CCC", "type": "exchange of groups with methane", "delta_h_kj_per_mol": 10}
{"reaction": "COC(=O)CNC(=O)NCCN + O ⇌ COC(=O)CNC(=O)O + NCCN", "type": "hydrolysis of the C(=O)-N bond", "delta_h_kj_per_mol": 21}
{"reaction": "COC(=O)CNC(=O)NCCN + ClCl ⇌ NCCNC(=O)NCC(=O)OCCl + Cl", "type": "chlorination of a saturated carbon", "delta_h_kj_per_mol": -117}
{"reaction": "COC(=O)CNC(=O)NCCN + O ⇌ COC(=O)CN + NCCNC(=O)O", "type": "hydrolysis of the C(=O)-N bond", "delta_h_kj_per_mol": 13}
{"reaction": "COC(=O)CNC(=O)NCCN + C ⇌ CCNC(=O)NCC(=O)OC + CN", "type": "exchange of groups with methane", "delta_h_kj_per_mol": 25}